Computed conformers of CC[C@](C#N)(NO)c1ccc(F)c(O)c1F (isolated molecules, atoms numbered as in the SMILES, hydrogens last, from a machine-learned potential, ±0.4 kJ/mol):

conformer: shape | energy above the lowest (kJ/mol)
1: C1-C2-C3-C4 -63°; C2-C3-N6-O7 -173°; C3-N6-O7-H23 -117°; C2-C3-C8-C9 -114°; C11-C13-O14-H26 -179° | 0.0
2: C1-C2-C3-C4 56°; C2-C3-N6-O7 -173°; C3-N6-O7-H23 -118°; C2-C3-C8-C9 -112°; C11-C13-O14-H26 -1° | 1.1
3: C1-C2-C3-C4 -62°; C2-C3-N6-O7 53°; C3-N6-O7-H23 115°; C2-C3-C8-C9 -115°; C11-C13-O14-H26 180° | 4.0
4: C1-C2-C3-C4 60°; C2-C3-N6-O7 172°; C3-N6-O7-H23 117°; C2-C3-C8-C9 -117°; C11-C13-O14-H26 -180° | 6.0
5: C1-C2-C3-C4 -180°; C2-C3-N6-O7 165°; C3-N6-O7-H23 118°; C2-C3-C8-C9 103°; C11-C13-O14-H26 179° | 8.6